**Calculated geometry and vibrations (isolated molecules, Å, at the energy minimum)**

O=S(=O)(N/C=N\O)c1ccccc1, C7H8N2O3S

Harmonic vibrations (cm^-1): 31, 31, 75, 128, 161, 197, 254, 286, 320, 354, 366, 407, 450, 490, 519, 566, 591, 601, 622, 682, 701, 742, 769, 863, 891, 915, 949, 976, 998, 1015, 1017, 1046, 1100, 1119, 1177, 1197, 1202, 1223, 1300, 1324, 1325, 1347, 1413, 1454, 1482, 1517, 1633, 1637, 1722, 3190, 3200, 3207, 3214, 3218, 3244, 3593, 3860
Zero-point energy: 406.2 kJ/mol
Entropy at 298.15 K (vibrations below 60 cm^-1 counted as 60): 452.7 J/(mol K)
Rotational constants (GHz): 1.021, 0.524, 0.446

21
O=S(=O)(N/C=N\O)c1ccccc1 C7H8N2O3S
O 1.277 0.938 2.401
S 1.453 0.398 1.097
O 2.636 -0.282 0.691
N 1.296 1.676 0.071
C 1.656 1.597 -1.262
N 1.251 2.401 -2.168
O 0.355 3.333 -1.601
C 0.078 -0.643 0.744
C 0.194 -1.609 -0.251
C -0.910 -2.395 -0.556
C -2.107 -2.214 0.130
C -2.206 -1.252 1.131
C -1.110 -0.458 1.444
H 0.605 2.369 0.318
H 2.357 0.827 -1.540
H 0.128 3.883 -2.353
H 1.137 -1.749 -0.758
H -0.834 -3.151 -1.324
H -2.963 -2.829 -0.110
H -3.133 -1.124 1.670
H -1.160 0.284 2.228

O=S(=O)(N/C=N/O)c1nn[nH]n1, C2H4N6O3S

Harmonic vibrations (cm^-1): 24, 33, 98, 136, 154, 170, 294, 317, 343, 355, 356, 400, 421, 558, 572, 611, 626, 664, 733, 762, 924, 953, 1020, 1028, 1055, 1121, 1193, 1210, 1224, 1252, 1281, 1327, 1357, 1422, 1446, 1483, 1508, 1716, 3191, 3565, 3647, 3848
Zero-point energy: 265.6 kJ/mol
Entropy at 298.15 K (vibrations below 60 cm^-1 counted as 60): 438.7 J/(mol K)
Rotational constants (GHz): 1.130, 0.643, 0.491

16
O=S(=O)(N/C=N/O)c1nn[nH]n1 C2H4N6O3S
O -0.664 2.443 1.357
S 0.053 1.239 1.147
O 1.023 0.735 2.048
N 0.757 1.372 -0.317
C 1.637 0.387 -0.774
N 1.703 0.175 -2.025
O 2.690 -0.778 -2.298
C -1.145 -0.037 0.913
N -1.975 -0.060 -0.154
N -2.729 -1.114 0.008
N -2.330 -1.665 1.141
N -1.340 -1.042 1.752
H 0.180 1.813 -1.022
H 2.244 -0.113 -0.029
H 2.647 -0.851 -3.253
H -2.751 -2.503 1.506

O=S(=O)(N/C=N\O)c1nn[nH]n1, C2H4N6O3S

Harmonic vibrations (cm^-1): 17, 33, 69, 149, 169, 172, 254, 330, 352, 365, 372, 466, 521, 559, 591, 623, 635, 704, 732, 762, 898, 914, 992, 1028, 1054, 1119, 1192, 1196, 1224, 1253, 1307, 1326, 1331, 1422, 1428, 1474, 1508, 1725, 3247, 3582, 3648, 3857
Zero-point energy: 266.8 kJ/mol
Entropy at 298.15 K (vibrations below 60 cm^-1 counted as 60): 437.2 J/(mol K)
Rotational constants (GHz): 1.244, 0.636, 0.514

16
O=S(=O)(N/C=N\O)c1nn[nH]n1 C2H4N6O3S
O 1.445 1.898 -0.418
S 0.392 1.132 -0.978
O -0.159 1.373 -2.260
N -0.847 1.149 0.074
C -0.647 1.192 1.448
N -1.547 0.918 2.308
O -2.730 0.541 1.648
C 0.921 -0.552 -0.959
N 0.060 -1.587 -1.088
N 0.797 -2.664 -1.058
N 2.041 -2.240 -0.920
N 2.184 -0.930 -0.847
H -1.726 0.776 -0.256
H 0.322 1.510 1.798
H -3.328 0.360 2.376
H 2.821 -2.876 -0.865

O=S(=O)(NC[C@@H]1N[C@H](C(F)F)[C@@]23OCC[C@@H]2[C@H]3S1)c1nnsn1, C10H13F2N5O3S3

Harmonic vibrations (cm^-1): 15, 20, 38, 43, 71, 79, 108, 120, 125, 138, 169, 183, 206, 213, 229, 244, 265, 297, 311, 351, 362, 369, 374, 395, 438, 476, 495, 512, 548, 563, 578, 591, 604, 647, 664, 665, 716, 739, 740, 783, 814, 841, 869, 872, 884, 912, 934, 949, 963, 976, 997, 1001, 1018, 1036, 1072, 1082, 1106, 1115, 1120, 1123, 1161, 1171, 1178, 1181, 1209, 1213, 1217, 1234, 1254, 1260, 1270, 1276, 1297, 1308, 1324, 1338, 1352, 1380, 1386, 1394, 1419, 1430, 1438, 1461, 1465, 1499, 1508, 1535, 1541, 3036, 3047, 3060, 3067, 3086, 3115, 3128, 3130, 3131, 3161, 3197, 3455, 3520
Zero-point energy: 681.9 kJ/mol
Entropy at 298.15 K (vibrations below 60 cm^-1 counted as 60): 627.6 J/(mol K)
Rotational constants (GHz): 0.316, 0.129, 0.121

36
O=S(=O)(NC[C@@H]1N[C@H](C(F)F)[C@@]23OCC[C@@H]2[C@H]3S1)c1nnsn1 C10H13F2N5O3S3
O -0.154 3.510 -3.848
S 0.563 3.377 -2.631
O 1.685 4.180 -2.300
N 0.974 1.834 -2.457
C 1.707 1.421 -1.254
C 1.528 -0.075 -1.077
N 0.124 -0.396 -1.093
C -0.142 -1.721 -0.543
C -1.479 -2.239 -1.030
F -1.684 -3.474 -0.502
F -1.445 -2.382 -2.376
C -0.078 -1.654 0.959
O -1.317 -1.380 1.551
C -1.190 -1.618 2.958
C -0.044 -2.624 3.130
C 0.796 -2.405 1.892
C 1.126 -0.951 1.558
S 2.463 -0.628 0.443
C -0.639 3.663 -1.330
N -1.183 2.621 -0.635
N -2.049 3.048 0.237
S -2.135 4.690 0.140
N -1.044 4.880 -1.032
H 0.231 1.196 -2.723
H 1.329 1.924 -0.360
H 2.758 1.671 -1.365
H 2.017 -0.613 -1.891
H -0.392 0.299 -0.556
H 0.614 -2.408 -0.924
H -2.323 -1.605 -0.767
H -2.149 -1.985 3.314
H -0.966 -0.677 3.463
H -0.420 -3.646 3.123
H 0.497 -2.457 4.060
H 1.475 -3.169 1.545
H 0.943 -0.205 2.319

O=S(=O)(NCCNO)c1n[nH]nc1C[C@@H]1CC[C@@H](F)NC1, C10H19FN6O3S

Harmonic vibrations (cm^-1): 12, 22, 32, 36, 47, 77, 93, 100, 119, 151, 161, 181, 198, 206, 226, 251, 269, 291, 298, 322, 368, 376, 401, 404, 412, 427, 439, 487, 530, 545, 546, 556, 584, 638, 697, 714, 728, 772, 773, 799, 837, 848, 859, 892, 906, 910, 940, 959, 978, 1002, 1004, 1067, 1087, 1095, 1104, 1108, 1124, 1140, 1152, 1183, 1185, 1196, 1198, 1227, 1240, 1261, 1264, 1271, 1291, 1297, 1318, 1334, 1345, 1360, 1364, 1366, 1383, 1385, 1395, 1399, 1403, 1415, 1439, 1448, 1456, 1477, 1479, 1482, 1499, 1503, 1511, 1515, 1526, 1531, 1548, 3016, 3031, 3042, 3043, 3052, 3056, 3060, 3063, 3086, 3101, 3102, 3107, 3114, 3138, 3450, 3574, 3624, 3671, 3840
Zero-point energy: 861.1 kJ/mol
Entropy at 298.15 K (vibrations below 60 cm^-1 counted as 60): 627.3 J/(mol K)
Rotational constants (GHz): 0.573, 0.166, 0.149

40
O=S(=O)(NCCNO)c1n[nH]nc1C[C@@H]1CC[C@@H](F)NC1 C10H19FN6O3S
O -1.136 1.548 0.612
S -0.729 0.685 1.672
O -1.589 -0.329 2.183
N -0.259 1.556 2.941
C 0.301 2.897 2.847
C 1.604 3.006 3.626
N 2.660 2.114 3.176
O 2.851 2.357 1.767
C 0.739 -0.075 1.085
N 1.645 -0.576 1.925
N 2.555 -1.062 1.110
N 2.327 -0.927 -0.187
C 1.156 -0.288 -0.243
C 0.492 0.042 -1.533
C -0.728 -0.840 -1.807
C -0.367 -2.302 -2.019
C -1.643 -3.136 -2.126
C -2.749 -2.381 -2.853
F -3.618 -1.823 -1.874
N -2.226 -1.386 -3.702
C -1.460 -0.319 -3.045
H -0.621 1.213 3.816
H 0.479 3.103 1.794
H -0.418 3.632 3.211
H 1.437 2.769 4.679
H 1.970 4.032 3.571
H 2.291 1.166 3.188
H 3.779 2.597 1.724
H 3.393 -1.495 1.456
H 0.182 1.087 -1.514
H 1.223 -0.087 -2.331
H -1.407 -0.773 -0.952
H 0.218 -2.391 -2.938
H 0.256 -2.672 -1.204
H -1.443 -4.065 -2.660
H -2.018 -3.398 -1.137
H -3.383 -3.047 -3.434
H -2.941 -1.005 -4.303
H -0.726 0.052 -3.765
H -2.099 0.518 -2.755

O=S(=O)(NCCO)c1ccc(Cl)c2nc(Cl)nnc12, C9H8Cl2N4O3S

Harmonic vibrations (cm^-1): 19, 29, 51, 81, 92, 119, 150, 157, 159, 202, 213, 252, 285, 290, 306, 323, 389, 406, 427, 437, 471, 493, 514, 523, 542, 559, 575, 615, 640, 670, 689, 711, 716, 790, 837, 875, 892, 909, 962, 966, 986, 1012, 1064, 1080, 1104, 1140, 1141, 1190, 1220, 1245, 1250, 1275, 1302, 1322, 1369, 1405, 1410, 1416, 1448, 1461, 1476, 1480, 1491, 1500, 1544, 1592, 1630, 3016, 3036, 3100, 3106, 3211, 3222, 3536, 3775
Zero-point energy: 477.9 kJ/mol
Entropy at 298.15 K (vibrations below 60 cm^-1 counted as 60): 555.8 J/(mol K)
Rotational constants (GHz): 0.426, 0.197, 0.159

27
O=S(=O)(NCCO)c1ccc(Cl)c2nc(Cl)nnc12 C9H8Cl2N4O3S
O 2.850 -0.396 0.755
S 1.910 -0.283 -0.305
O 2.303 0.239 -1.578
N 1.268 -1.754 -0.526
C 0.100 -1.965 -1.398
C 0.395 -1.887 -2.888
O 0.366 -0.577 -3.406
C 0.593 0.771 0.252
C 0.358 1.954 -0.392
C -0.625 2.857 0.080
C -1.365 2.569 1.195
Cl -2.544 3.664 1.777
C -1.157 1.337 1.879
N -1.882 1.019 2.972
C -1.615 -0.147 3.486
Cl -2.470 -0.626 4.887
N -0.728 -1.079 3.032
N -0.020 -0.773 1.991
C -0.186 0.438 1.393
H 1.160 -2.175 0.390
H -0.711 -1.269 -1.161
H -0.244 -2.971 -1.161
H -0.391 -2.433 -3.408
H 1.348 -2.382 -3.092
H 1.141 -0.120 -3.063
H 0.938 2.203 -1.269
H -0.792 3.787 -0.442